Electron affinities of radicals, calculated (isolated molecules, 298.15 K, ±0.4 kcal/mol):

radical: anion, electron affinity (kcal/mol)
COC(=O)O[CH]C=O: COC(=O)O[CH-]C=O, 45.0
[C]#CC=CC=C=O: [C-]#CC=CC=C=O, 69.7